**Deprotonation enthalpies of C=Cc1cccc(NC[N+](=O)[O-])c1 (calculated, isolated molecules, 298.15 K, machine-learned potential, ±0.02 eV)**

ion formed: atom | deprotonation enthalpy (eV)
C=Cc1cccc(N[CH-][N+](=O)[O-])c1: C | 15.049
C=Cc1cccc([N-]C[N+](=O)[O-])c1: N | 15.083